Relaxed molecules: calculated positions (Å); atoms in the order of the SMILES, hydrogens last

**COC[C@H]1CC[C@H](c2ccc(F)cc2)C1=O**

Positions:
C1 -3.291 -3.079 0.412
O2 -2.025 -2.488 0.227
C3 -1.319 -2.378 1.444
C4 -0.058 -1.588 1.177
C5 0.858 -2.120 0.076
C6 1.548 -0.865 -0.467
C7 0.425 0.172 -0.513
C8 0.795 1.621 -0.660
C9 2.123 2.032 -0.771
C10 2.452 3.377 -0.907
C11 1.433 4.306 -0.932
F12 1.739 5.608 -1.067
C13 0.102 3.940 -0.829
C14 -0.208 2.594 -0.695
C15 -0.393 -0.163 0.739
O16 -1.179 0.559 1.297
H17 -3.909 -2.476 1.083
H18 -3.199 -4.086 0.827
H19 -3.768 -3.136 -0.562
H20 -1.927 -1.848 2.185
H21 -1.082 -3.374 1.835
H22 0.495 -1.493 2.117
H23 0.250 -2.579 -0.705
H24 1.565 -2.863 0.440
H25 2.320 -0.540 0.234
H26 2.017 -1.021 -1.436
H27 -0.249 -0.109 -1.333
H28 2.920 1.303 -0.759
H29 3.478 3.702 -0.999
H30 -0.666 4.698 -0.855
H31 -1.242 2.293 -0.604

Bonds of each atom but hydrogen, with their lengths:
C1: O2 1.409, H17 1.094, H18 1.093, H19 1.086
O2: C1 1.409, C3 1.411
C3: O2 1.411, C4 1.512, H20 1.095, H21 1.096
C4: C3 1.512, C5 1.528, C15 1.528, H22 1.095
C5: C4 1.528, C6 1.532, H23 1.091, H24 1.088
C6: C5 1.532, C7 1.529, H25 1.092, H26 1.088
C7: C6 1.529, C8 1.503, C15 1.533, H27 1.098
C8: C7 1.503, C9 1.395, C14 1.398
C9: C8 1.395, C10 1.391, H28 1.080
C10: C9 1.391, C11 1.379, H29 1.080
C11: C10 1.379, F12 1.344, C13 1.384
F12: C11 1.344
C13: C11 1.384, C14 1.388, H30 1.079
C14: C8 1.398, C13 1.388, H31 1.081
C15: C4 1.528, C7 1.533, O16 1.204
O16: C15 1.204

Double bond: C15=O16
Aromatic bonds: C8:C9, C8:C14, C9:C10, C10:C11, C11:C13, C13:C14

Angles: C1–O2–C3 112°, O2–C3–C4 108°, C3–C4–C5 116°, C3–C4–C15 111°, C5–C4–C15 104°, C4–C5–C6 104°, C5–C6–C7 104°, C6–C7–C8 118°, C6–C7–C15 103°, C8–C7–C15 115°, C7–C8–C9 122°, C7–C8–C14 120°, C9–C8–C14 118°, C8–C9–C10 121°, C9–C10–C11 119°, C10–C11–F12 119°, C10–C11–C13 122°, F12–C11–C13 119°, C11–C13–C14 119°, C8–C14–C13 121°, C4–C15–C7 109°, C4–C15–O16 125°, C7–C15–O16 127°

**CC(=O)C[C@H](O)/C=C/C(=O)CCl**

Positions:
C1 -2.779 2.759 1.415
C2 -1.568 1.900 1.642
O3 -0.883 2.009 2.640
C4 -1.236 0.895 0.562
C5 -0.092 -0.037 0.954
O6 1.095 0.684 1.185
C7 0.140 -1.045 -0.119
C8 1.299 -1.213 -0.757
C9 1.429 -2.240 -1.820
O10 0.513 -2.933 -2.195
C11 2.832 -2.341 -2.390
Cl12 2.982 -3.536 -3.673
H13 -2.880 3.481 2.219
H14 -3.670 2.132 1.366
H15 -2.696 3.275 0.458
H16 -2.139 0.326 0.323
H17 -0.965 1.445 -0.344
H18 -0.390 -0.571 1.865
H19 0.905 1.260 1.934
H20 -0.700 -1.676 -0.395
H21 2.158 -0.606 -0.499
H22 3.126 -1.369 -2.783
H23 3.520 -2.602 -1.588

Bonds of each atom but hydrogen, with their lengths:
C1: C2 1.502, H13 1.085, H14 1.091, H15 1.090
C2: C1 1.502, O3 1.215, C4 1.512
O3: C2 1.215
C4: C2 1.512, C5 1.527, H16 1.094, H17 1.094
C5: C4 1.527, O6 1.408, C7 1.490, H18 1.097
O6: C5 1.408, H19 0.964
C7: C5 1.490, C8 1.334, H20 1.086
C8: C7 1.334, C9 1.484, H21 1.083
C9: C8 1.484, O10 1.208, C11 1.518
O10: C9 1.208
C11: C9 1.518, Cl12 1.760, H22 1.089, H23 1.088
Cl12: C11 1.760

Double bonds: C2=O3, C7=C8, C9=O10

Angles: C1–C2–O3 122°, C1–C2–C4 117°, O3–C2–C4 121°, C2–C4–C5 113°, C4–C5–O6 111°, C4–C5–C7 110°, O6–C5–C7 109°, C5–C7–C8 124°, C7–C8–C9 120°, C8–C9–O10 124°, C8–C9–C11 113°, O10–C9–C11 123°, C9–C11–Cl12 113°

**CN(C)[C@H](F)C[C@H]1CO1**

Positions:
C1 -1.946 0.702 -0.294
N2 -0.604 1.059 0.141
C3 -0.489 2.496 0.352
C4 0.447 0.542 -0.649
F5 0.363 0.994 -1.992
C6 0.512 -0.970 -0.706
C7 0.704 -1.559 0.659
C8 1.567 -2.718 0.870
O9 2.015 -1.403 1.213
H10 -2.193 1.118 -1.277
H11 -2.657 1.088 0.433
H12 -2.065 -0.378 -0.332
H13 0.514 2.730 0.702
H14 -1.200 2.801 1.116
H15 -0.687 3.070 -0.560
H16 1.386 0.942 -0.268
H17 -0.390 -1.368 -1.170
H18 1.355 -1.241 -1.341
H19 -0.090 -1.373 1.373
H20 2.069 -3.163 0.019
H21 1.390 -3.371 1.715

Bonds of each atom but hydrogen, with their lengths:
C1: N2 1.455, H10 1.096, H11 1.088, H12 1.087
N2: C1 1.455, C3 1.457, C4 1.413
C3: N2 1.457, H13 1.088, H14 1.087, H15 1.096
C4: N2 1.413, F5 1.420, C6 1.514, H16 1.089
F5: C4 1.420
C6: C4 1.514, C7 1.499, H17 1.090, H18 1.090
C7: C6 1.499, C8 1.460, O9 1.432, H19 1.084
C8: C7 1.460, O9 1.431, H20 1.084, H21 1.082
O9: C7 1.432, C8 1.431

Angles: C1–N2–C3 111°, C1–N2–C4 115°, C3–N2–C4 113°, N2–C4–F5 112°, N2–C4–C6 115°, F5–C4–C6 107°, C4–C6–C7 111°, C6–C7–C8 121°, C6–C7–O9 115°, C8–C7–O9 59°, C7–C8–O9 59°, C7–O9–C8 61°

**C=C/C(CCN)=N\C**

Positions:
C1 -2.475 1.230 0.332
C2 -1.295 1.291 -0.294
C3 -0.165 0.380 -0.030
C4 -0.366 -0.707 0.998
C5 0.823 -1.634 1.167
N6 1.005 -2.458 -0.026
N7 0.971 0.462 -0.616
C8 1.205 1.517 -1.592
H9 -3.266 1.925 0.088
H10 -2.686 0.492 1.093
H11 -1.149 2.051 -1.048
H12 -1.240 -1.300 0.719
H13 -0.597 -0.231 1.955
H14 0.617 -2.300 2.006
H15 1.706 -1.041 1.420
H16 1.692 -3.177 0.153
H17 1.379 -1.867 -0.759
H18 2.240 1.463 -1.914
H19 0.571 1.394 -2.473
H20 1.028 2.511 -1.179

Bonds of each atom but hydrogen, with their lengths:
C1: C2 1.337, H9 1.081, H10 1.081
C2: C1 1.337, C3 1.475, H11 1.080
C3: C2 1.475, C4 1.510, N7 1.281
C4: C3 1.510, C5 1.517, H12 1.092, H13 1.094
C5: C4 1.517, N6 1.461, H14 1.091, H15 1.093
N6: C5 1.461, H16 1.010, H17 1.013
N7: C3 1.281, C8 1.456
C8: N7 1.456, H18 1.085, H19 1.092, H20 1.091

Double bonds: C1=C2, C3=N7

Angles: C1–C2–C3 124°, C2–C3–C4 118°, C2–C3–N7 124°, C4–C3–N7 118°, C3–C4–C5 114°, C4–C5–N6 111°, C3–N7–C8 120°

**C=CCO/C=C/c1ccc(F)cc1**

Positions:
C1 -0.800 -3.006 3.811
C2 0.329 -2.806 3.137
C3 0.483 -1.884 1.974
O4 -0.752 -1.256 1.694
C5 -0.752 -0.362 0.681
C6 0.277 -0.016 -0.104
C7 0.171 0.980 -1.178
C8 1.063 0.920 -2.252
C9 0.996 1.825 -3.305
C10 0.019 2.802 -3.271
F11 -0.056 3.684 -4.283
C12 -0.875 2.908 -2.221
C13 -0.787 2.000 -1.175
H14 -1.710 -2.490 3.542
H15 -0.829 -3.691 4.644
H16 1.233 -3.332 3.419
H17 0.820 -2.441 1.093
H18 1.241 -1.124 2.192
H19 -1.737 0.066 0.558
H20 1.238 -0.498 0.009
H21 1.818 0.146 -2.269
H22 1.681 1.779 -4.137
H23 -1.610 3.699 -2.222
H24 -1.461 2.102 -0.336

Bonds of each atom but hydrogen, with their lengths:
C1: C2 1.330, H14 1.080, H15 1.079
C2: C1 1.330, C3 1.492, H16 1.083
C3: C2 1.492, O4 1.414, H17 1.095, H18 1.095
O4: C3 1.414, C5 1.351
C5: O4 1.351, C6 1.340, H19 1.081
C6: C5 1.340, C7 1.469, H20 1.081
C7: C6 1.469, C8 1.397, C13 1.399
C8: C7 1.397, C9 1.390, H21 1.081
C9: C8 1.390, C10 1.382, H22 1.079
C10: C9 1.382, F11 1.345, C12 1.383
F11: C10 1.345
C12: C10 1.383, C13 1.388, H23 1.080
C13: C7 1.399, C12 1.388, H24 1.081

Double bonds: C1=C2, C5=C6
Aromatic bonds: C7:C8, C7:C13, C8:C9, C9:C10, C10:C12, C12:C13

Angles: C1–C2–C3 125°, C2–C3–O4 110°, C3–O4–C5 116°, O4–C5–C6 128°, C5–C6–C7 123°, C6–C7–C8 119°, C6–C7–C13 123°, C8–C7–C13 118°, C7–C8–C9 122°, C8–C9–C10 118°, C9–C10–F11 119°, C9–C10–C12 122°, F11–C10–C12 119°, C10–C12–C13 119°, C7–C13–C12 121°

**C#CC(=O)CCC(=O)C(C)C**

Positions:
C1 -0.375 4.737 -1.108
C2 -0.505 3.543 -1.003
C3 -0.623 2.094 -0.902
O4 -1.559 1.579 -0.331
C5 0.473 1.302 -1.570
C6 0.346 -0.177 -1.279
C7 0.627 -0.494 0.177
O8 1.216 0.292 0.886
C9 0.129 -1.829 0.689
C10 -1.336 -1.657 1.108
C11 0.976 -2.333 1.846
H12 -0.277 5.792 -1.184
H13 1.429 1.692 -1.219
H14 0.420 1.510 -2.642
H15 1.066 -0.746 -1.873
H16 -0.644 -0.550 -1.543
H17 0.169 -2.537 -0.144
H18 -1.749 -2.619 1.411
H19 -1.948 -1.253 0.305
H20 -1.400 -0.973 1.953
H21 2.016 -2.469 1.549
H22 0.592 -3.286 2.206
H23 0.956 -1.617 2.664

Bonds of each atom but hydrogen, with their lengths:
C1: C2 1.206, H12 1.062
C2: C1 1.206, C3 1.457
C3: C2 1.457, O4 1.211, C5 1.508
O4: C3 1.211
C5: C3 1.508, C6 1.513, H13 1.091, H14 1.093
C6: C5 1.513, C7 1.516, H15 1.093, H16 1.090
C7: C6 1.516, O8 1.211, C9 1.514
O8: C7 1.211
C9: C7 1.514, C10 1.533, C11 1.520, H17 1.094
C10: C9 1.533, H18 1.090, H19 1.087, H20 1.089
C11: C9 1.520, H21 1.090, H22 1.089, H23 1.087

Double bonds: C3=O4, C7=O8
Triple bond: C1#C2

Angles: C1–C2–C3 178°, C2–C3–O4 121°, C2–C3–C5 116°, O4–C3–C5 123°, C3–C5–C6 112°, C5–C6–C7 112°, C6–C7–O8 121°, C6–C7–C9 117°, O8–C7–C9 122°, C7–C9–C10 108°, C7–C9–C11 112°, C10–C9–C11 111°

**C#CC[C@H]1C(=O)OC[C@H]1Br**

Positions:
C1 -0.237 -3.274 -0.409
C2 0.420 -2.280 -0.230
C3 1.167 -1.044 -0.007
C4 0.246 0.076 0.447
C5 0.976 1.374 0.752
O6 2.099 1.510 1.132
O7 0.131 2.414 0.544
C8 -1.140 1.929 0.093
C9 -0.871 0.543 -0.470
Br10 -0.282 0.688 -2.323
H11 -0.796 -4.161 -0.576
H12 1.930 -1.192 0.755
H13 1.678 -0.751 -0.924
H14 -0.236 -0.224 1.385
H15 -1.531 2.633 -0.634
H16 -1.816 1.861 0.949
H17 -1.740 -0.104 -0.486

Bonds of each atom but hydrogen, with their lengths:
C1: C2 1.205, H11 1.062
C2: C1 1.205, C3 1.461
C3: C2 1.461, C4 1.519, H12 1.088, H13 1.090
C4: C3 1.519, C5 1.520, C9 1.519, H14 1.096
C5: C4 1.520, O6 1.193, O7 1.356
O6: C5 1.193
O7: C5 1.356, C8 1.433
C8: O7 1.433, C9 1.520, H15 1.085, H16 1.093
C9: C4 1.519, C8 1.520, Br10 1.950, H17 1.084
Br10: C9 1.950

Double bond: C5=O6
Triple bond: C1#C2

Angles: C1–C2–C3 178°, C2–C3–C4 111°, C3–C4–C5 113°, C3–C4–C9 119°, C5–C4–C9 102°, C4–C5–O6 128°, C4–C5–O7 109°, O6–C5–O7 123°, C5–O7–C8 110°, O7–C8–C9 106°, C4–C9–C8 101°, C4–C9–Br10 112°, C8–C9–Br10 110°

**C=CC[C@H]1C[C@@H]1/C=C\CC**

Positions:
C1 -3.313 1.852 0.083
C2 -2.358 0.950 0.307
C3 -1.636 0.786 1.609
C4 -0.152 1.007 1.462
C5 0.804 0.320 2.386
C6 0.708 -0.121 0.941
C7 1.815 0.196 0.023
C8 2.217 -0.529 -1.027
C9 1.617 -1.816 -1.504
C10 0.765 -1.615 -2.757
H11 -3.794 1.939 -0.880
H12 -3.636 2.528 0.865
H13 -2.048 0.292 -0.498
H14 -2.050 1.476 2.348
H15 -1.796 -0.227 1.992
H16 0.133 1.994 1.122
H17 0.390 -0.338 3.135
H18 1.701 0.845 2.681
H19 0.187 -1.053 0.772
H20 2.333 1.126 0.232
H21 3.034 -0.138 -1.623
H22 2.420 -2.523 -1.726
H23 1.013 -2.272 -0.720
H24 0.370 -2.563 -3.122
H25 1.352 -1.162 -3.556
H26 -0.072 -0.951 -2.545

Bonds of each atom but hydrogen, with their lengths:
C1: C2 1.333, H11 1.080, H12 1.083
C2: C1 1.333, C3 1.498, H13 1.085
C3: C2 1.498, C4 1.508, H14 1.093, H15 1.095
C4: C3 1.508, C5 1.497, C6 1.511, H16 1.082
C5: C4 1.497, C6 1.514, H17 1.080, H18 1.080
C6: C4 1.511, C5 1.514, C7 1.473, H19 1.081
C7: C6 1.473, C8 1.338, H20 1.085
C8: C7 1.338, C9 1.498, H21 1.084
C9: C8 1.498, C10 1.529, H22 1.093, H23 1.090
C10: C9 1.529, H24 1.090, H25 1.090, H26 1.089

Double bonds: C1=C2, C7=C8

Angles: C1–C2–C3 124°, C2–C3–C4 112°, C3–C4–C5 120°, C3–C4–C6 119°, C5–C4–C6 60°, C4–C5–C6 60°, C4–C6–C5 59°, C4–C6–C7 119°, C5–C6–C7 119°, C6–C7–C8 127°, C7–C8–C9 127°, C8–C9–C10 112°